**Electron affinities of radicals (calculated, gas phase, 298.15 K, ±0.5 kcal/mol)**

radical: anion | electron affinity (kcal/mol)
- NC1CCCC(C[O])O1: NC1CCCC(C[O-])O1 | 45.9
- NC1CCCC([O])O1: NC1CCCC([O-])O1 | 56.8